# Bonds broken and formed, calculated (isolated molecules, 298.15 K, bond dissociation enthalpies in kJ/mol, ±2 kJ/mol)

Nc1cccnc1[N+](=O)[O-] + [H][H] -> Nc1cccnc1 + O=[NH+][O-]
Broken: C-N in Nc1cccnc1[N+](=O)[O-] 283, H-H in [H][H] 435
Formed: C-H in Nc1cccnc1 445, N-H in O=[NH+][O-] 294
ΔH = 718 - 739 = -21 kJ/mol